**Isomers of C10H14N2OS2 (computed, gas phase, 298.15 K, from a machine-learned potential, ±1 kJ/mol)**

| isomer | relative enthalpy (kJ/mol) |
| --- | --- |
| O[C@H](c1ncsn1)[C@@H]1C[C@@H]2CSC[C@@H]2C1 | 0 |
| O[C@H](c1ncsn1)[C@H]1C[C@@H]2CSC[C@@H]2C1 | 4 |
| O[C@H](c1ncsn1)C1C[C@@H]2CSC[C@H]2C1 | 18 |
| O[C@H](c1ncsn1)C1C[C@H]2CSC[C@@H]2C1 | 18 |